**Geometry (calculated, gas phase, Å, at the energy minimum)**

49
C23H26
H 3.5971 -1.5506 -2.4063
C -1.4476 1.4981 -0.9282
H 1.5711 -3.1123 -2.3391
C -1.7369 2.7760 2.6313
H -2.9822 1.4842 0.5590
H 2.0518 1.4973 1.1604
C -0.3575 3.6058 0.7611
H -0.3583 1.4111 -0.9608
C -2.5650 -1.7715 -0.3587
C 2.9885 1.3500 -0.7626
C -2.0861 0.3260 -1.6830
C 2.4018 0.8303 0.3844
H -3.1731 0.4298 -1.6455
H -1.3686 3.6081 3.2280
H 1.2588 -4.4715 -1.2723
C 0.7171 4.0814 0.4867
H 3.8895 0.8838 -2.6566
H -1.7977 0.3979 -2.7337
C 3.2610 -0.8847 -1.6206
H -0.6265 -4.4878 0.2353
H -0.3277 0.2361 1.1007
H 3.1041 2.4185 -0.8775
C -0.0472 -2.8145 -0.9783
H -1.8933 -0.1658 1.7585
C -0.4490 -1.5724 -1.4687
C -1.6995 -1.0333 -1.1633
C 2.6616 -1.4190 -0.4781
C -0.9177 1.4956 2.7927
H -1.1514 0.9645 3.7138
C 2.4211 -2.8995 -0.3715
C -1.2308 0.6666 1.5305
C -1.6607 3.0427 1.1224
C -2.1767 -3.0058 0.1506
H -2.7806 2.5958 2.8975
H 1.6561 4.5113 0.2408
H 2.1570 -3.1562 0.6558
H -1.7012 2.4170 -1.4643
H -3.5463 -1.3755 -0.1281
C 1.3054 -3.3822 -1.3153
C 2.2427 -0.5458 0.5225
H 1.7745 -0.9480 1.4123
C 3.4246 0.4873 -1.7646
C -0.9224 -3.5211 -0.1527
C -1.8981 1.6358 0.5225
H 0.1423 1.7516 2.8230
H 0.2260 -1.0125 -2.1070
H 3.3384 -3.4392 -0.6163
H -2.8553 -3.5702 0.7755
H -2.4333 3.7369 0.7879
SMILES: C#C[C@@H]1CCC[C@@H]1CCc1cccc(CCc2ccccc2)c1